Conformers, computed (gas phase, atoms numbered as in the SMILES, hydrogens last, machine-learned potential, ±0.004 eV):

CC/C=C/C=C\C=C\c1ccc([N+](=O)[O-])cc1:

conformer,shape,ΔE (eV)
1,C1-C2-C3-C4 118°; C3-C4-C5-C6 180°; C5-C6-C7-C8 -180°; C7-C8-C9-C10 -176°; C11-C12-N13-O14 -1°,0.000
2,C1-C2-C3-C4 0°; C3-C4-C5-C6 180°; C5-C6-C7-C8 -180°; C7-C8-C9-C10 -175°; C11-C12-N13-O14 179°,0.001
3,C1-C2-C3-C4 -118°; C3-C4-C5-C6 180°; C5-C6-C7-C8 -177°; C7-C8-C9-C10 16°; C11-C12-N13-O14 -180°,0.005
4,C1-C2-C3-C4 118°; C3-C4-C5-C6 42°; C5-C6-C7-C8 -173°; C7-C8-C9-C10 0°; C11-C12-N13-O14 1°,0.117
5,C1-C2-C3-C4 -121°; C3-C4-C5-C6 41°; C5-C6-C7-C8 -172°; C7-C8-C9-C10 -170°; C11-C12-N13-O14 -180°,0.127

C[C@@H](O)c1cc(C(F)F)ccc1[Si](C)(C)CC(F)(F)F:

conformer,shape,ΔE (eV)
1,C1-C2-O3-H25 -172°; C1-C2-C4-C5 88°; C5-C6-C7-F8 -157°; C11-C12-Si13-C14 -127°; C12-Si13-C16-C17 -30°,0.000
2,C1-C2-O3-H25 -172°; C1-C2-C4-C5 88°; C5-C6-C7-F8 26°; C11-C12-Si13-C14 -128°; C12-Si13-C16-C17 -30°,0.008
3,C1-C2-O3-H25 -43°; C1-C2-C4-C5 86°; C5-C6-C7-F8 -30°; C11-C12-Si13-C14 -9°; C12-Si13-C16-C17 155°,0.071
4,C1-C2-O3-H25 72°; C1-C2-C4-C5 -46°; C5-C6-C7-F8 145°; C11-C12-Si13-C14 114°; C12-Si13-C16-C17 -154°,0.081
5,C1-C2-O3-H25 -50°; C1-C2-C4-C5 1°; C5-C6-C7-F8 28°; C11-C12-Si13-C14 25°; C12-Si13-C16-C17 56°,0.121

NCc1ccc2nccnc2c1:

conformer,shape,ΔE (eV)
1,H13-N1-C2-C3 -175°; N1-C2-C3-C4 52°,0.000
2,H13-N1-C2-C3 -61°; N1-C2-C3-C4 73°,0.017
3,H13-N1-C2-C3 -69°; N1-C2-C3-C4 167°,0.020

COC(=O)c1ccnc2c(O[C@@H]3CC[C@@H]3N)cccc12:

conformer,shape,ΔE (eV)
1,C1-O2-C3-O4 -1°; O2-C3-C5-C6 -23°; C9-C10-O11-C12 179°; C10-O11-C12-C13 -78°; C14-C15-N16-H32 -68°,0.000
2,C1-O2-C3-O4 1°; O2-C3-C5-C6 19°; C9-C10-O11-C12 -69°; C10-O11-C12-C13 -149°; C14-C15-N16-H32 -161°,0.073
3,C1-O2-C3-O4 1°; O2-C3-C5-C6 22°; C9-C10-O11-C12 177°; C10-O11-C12-C13 -180°; C14-C15-N16-H32 -158°,0.089
4,C1-O2-C3-O4 -1°; O2-C3-C5-C6 149°; C9-C10-O11-C12 180°; C10-O11-C12-C13 -74°; C14-C15-N16-H32 -150°,0.106
5,C1-O2-C3-O4 -1°; O2-C3-C5-C6 -25°; C9-C10-O11-C12 -57°; C10-O11-C12-C13 -35°; C14-C15-N16-H32 -156°,0.114

COC(=O)c1ccnc2c(O[C@@H]3CC[C@H]3N)cccc12:

conformer,shape,ΔE (eV)
1,C1-O2-C3-O4 1°; O2-C3-C5-C6 24°; C9-C10-O11-C12 -180°; C10-O11-C12-C13 -75°; C14-C15-N16-H32 175°,0.000
2,C1-O2-C3-O4 -1°; O2-C3-C5-C6 -25°; C9-C10-O11-C12 -66°; C10-O11-C12-C13 -118°; C14-C15-N16-H32 150°,0.011
3,C1-O2-C3-O4 0°; O2-C3-C5-C6 -146°; C9-C10-O11-C12 -177°; C10-O11-C12-C13 -76°; C14-C15-N16-H32 61°,0.016
4,C1-O2-C3-O4 1°; O2-C3-C5-C6 25°; C9-C10-O11-C12 72°; C10-O11-C12-C13 170°; C14-C15-N16-H32 178°,0.018
5,C1-O2-C3-O4 1°; O2-C3-C5-C6 24°; C9-C10-O11-C12 60°; C10-O11-C12-C13 152°; C14-C15-N16-H32 63°,0.023

SN1CCN(c2ccccc2)CC1:

conformer,shape,ΔE (eV)
1,H14-S1-N2-C3 64°; C4-N5-C6-C7 -58°,0.000
2,H14-S1-N2-C3 66°; C4-N5-C6-C7 -7°,0.091
3,H14-S1-N2-C3 -117°; C4-N5-C6-C7 126°,0.112
4,H14-S1-N2-C3 -117°; C4-N5-C6-C7 169°,0.157
5,H14-S1-N2-C3 63°; C4-N5-C6-C7 11°,0.297